Computed enthalpies of isomers (gas phase, 298.15 K)

C13H15NO3 (±0.7 kcal/mol):

isomer                                  ΔH relative to the lowest isomer listed (kcal/mol)
CC(=O)N[C@@H]1C[C@H](Cc2ccccc2)C(=O)O1  0.0
COC(=O)[C@@H]1CC(=O)N(Cc2ccccc2)C1      8.7
COC(=O)[C@@H](NC(=O)c1ccccc1)C1CC1      28.2
CC(=O)N[C@@H]1C[C@H](Cc2ccccc2)OC1=O    1.2

C16H18N4O2 (±0.3 kcal/mol):

isomer                                       ΔH relative to the lowest isomer listed (kcal/mol)
O=C(N[C@@H](CO)c1cccnc1)[C@@H]1CCc2ncncc2C1  0.0
O=C(N[C@@H](CO)c1cccnc1)[C@H]1CCc2ncncc2C1   2.0

C4H6F2O (±0.17 kcal/mol):

isomer                 ΔH relative to the lowest isomer listed (kcal/mol)
F[C@@H]1CO[C@@H](F)C1  0.0
F[C@@H]1CO[C@H](F)C1   0.8

C12H15N (±0.2 kcal/mol):

isomer                 ΔH relative to the lowest isomer listed (kcal/mol)
C=CCc1cccc(/C=C\CN)c1  1.6
C=CCc1cccc(/C=C/CN)c1  0.0

C14H18O (±0.2 kcal/mol):

isomer                               ΔH relative to the lowest isomer listed (kcal/mol)
c1ccc([C@@H]2CCC[C@H](C3CC3)O2)cc1   0.0
c1ccc([C@@H]2CCC[C@@H](C3CC3)O2)cc1  2.4

C13H19N5O3 (±0.9 kcal/mol):

isomer                                      ΔH relative to the lowest isomer listed (kcal/mol)
CC(C)c1ncc(OCCOc2c[nH]nc2CN)nc1O            22.3
C=C(C(=O)OCN(N)C(N)=O)c1ncc(C(C)(C)C)cn1    0.0
O=C(N/C(=C/n1cnnn1)C1(O)CC1)[C@@H]1CCCCOC1  58.8

C6H12O5S2 (±0.2 kcal/mol):

isomer                                ΔH relative to the lowest isomer listed (kcal/mol)
C[S@@](=O)CC(=O)C[C@H](O)S(C)(=O)=O   0.7
C[S@@](=O)CC(=O)C[C@@H](O)S(C)(=O)=O  0.0

C8H18F2N4 (±0.2 kcal/mol):

isomer                         ΔH relative to the lowest isomer listed (kcal/mol)
CN[C@@]1(C(F)F)CCNCC[C@H]1NN   0.0
CN[C@@]1(C(F)F)CCNCC[C@@H]1NN  0.2